# Electron affinities of radicals (calculated, isolated molecules, 298.15 K, ±0.03 eV)

| radical | anion | electron affinity (eV) |
| --- | --- | --- |
| [CH2]S(=O)(=O)c1cccc(C(=O)OC[N+](=O)[O-])c1 | [CH2-]S(=O)(=O)c1cccc(C(=O)OC[N+](=O)[O-])c1 | 2.727 |
| CSCOC(=O)c1cccc(C([NH])=O)c1 | CSCOC(=O)c1cccc(C([NH-])=O)c1 | 3.316 |
| CSCOC(=O)c1cccc(C[NH])c1 | CSCOC(=O)c1cccc(C[NH-])c1 | 1.210 |
| CSCOC(=O)c1cccc([O])c1 | CSCOC(=O)c1cccc([O-])c1 | 2.675 |